Conformers (calculated, isolated molecules, atoms numbered as in the SMILES, hydrogens last, machine-learned potential, ±0.1 kcal/mol)

**CN(C)/C(=C/C(F)(F)F)Sc1cnccn1**

| conformer | shape | energy above the lowest (kcal/mol) |
| --- | --- | --- |
| 1 | C1-N2-C4-C5 -140°; C4-C5-C6-F7 179°; N2-C4-S10-C11 51°; C4-S10-C11-C12 38° | 0.00 |
| 2 | C1-N2-C4-C5 146°; C4-C5-C6-F7 178°; N2-C4-S10-C11 97°; C4-S10-C11-C12 167° | 0.25 |
| 3 | C1-N2-C4-C5 8°; C4-C5-C6-F7 59°; N2-C4-S10-C11 54°; C4-S10-C11-C12 -148° | 1.32 |

**C=CC[C@@H](NN(C)C)C(=O)O**

| conformer | shape | energy above the lowest (kcal/mol) |
| --- | --- | --- |
| 1 | C1-C2-C3-C4 104°; C2-C3-C4-N5 63°; C3-C4-N5-N6 -170°; C4-N5-N6-C7 -158°; C3-C4-C9-O10 21° | 0.00 |
| 2 | C1-C2-C3-C4 118°; C2-C3-C4-N5 -55°; C3-C4-N5-N6 -143°; C4-N5-N6-C7 -156°; C3-C4-C9-O10 67° | 0.32 |
| 3 | C1-C2-C3-C4 -111°; C2-C3-C4-N5 -57°; C3-C4-N5-N6 -173°; C4-N5-N6-C7 78°; C3-C4-C9-O10 30° | 0.80 |
| 4 | C1-C2-C3-C4 -124°; C2-C3-C4-N5 68°; C3-C4-N5-N6 -173°; C4-N5-N6-C7 -150°; C3-C4-C9-O10 15° | 1.84 |
| 5 | C1-C2-C3-C4 123°; C2-C3-C4-N5 61°; C3-C4-N5-N6 -101°; C4-N5-N6-C7 -84°; C3-C4-C9-O10 -129°; hydrogen bond N5-H···O10 2.17 Å | 2.22 |

**O=C(O)c1ccc(NO)cc1[C@@H](O)N1C[C@@H](S)CS1**

| conformer | shape | energy above the lowest (kcal/mol) |
| --- | --- | --- |
| 1 | O1-C2-O3-H20 1°; O1-C2-C4-C5 -161°; C6-C7-N8-O9 160°; C7-N8-O9-H24 122°; C10-C11-C12-O13 -48° | 0.00 |
| 2 | O1-C2-O3-H20 1°; O1-C2-C4-C5 -147°; C6-C7-N8-O9 158°; C7-N8-O9-H24 121°; C10-C11-C12-O13 116°; hydrogen bond O13-H···O1 1.80 Å | 0.15 |
| 3 | O1-C2-O3-H20 -1°; O1-C2-C4-C5 150°; C6-C7-N8-O9 158°; C7-N8-O9-H24 120°; C10-C11-C12-O13 -6° | 0.66 |
| 4 | O1-C2-O3-H20 0°; O1-C2-C4-C5 -141°; C6-C7-N8-O9 158°; C7-N8-O9-H24 123°; C10-C11-C12-O13 116°; hydrogen bond O13-H···O1 1.81 Å | 1.50 |
| 5 | O1-C2-O3-H20 8°; O1-C2-C4-C5 49°; C6-C7-N8-O9 -158°; C7-N8-O9-H24 -121°; C10-C11-C12-O13 104° | 1.62 |